Bond lengths and angles, computed (gas phase, atoms numbered as in the SMILES, hydrogens last):

CNCN(c1cc[nH]c1)[C@@H]1CCC[C@@H]1NCc1ccccc1:

bond     length (Å)
C1-N2    1.455
N2-C3    1.436
C3-N4    1.477
N4-C5    1.424
C5:C6    1.430
C6:C7    1.373
C7:N8    1.368
N8:C9    1.369
N4-C10   1.463
C10-C11  1.532
C11-C12  1.543
C12-C13  1.542
C13-C14  1.526
C14-N15  1.456
N15-C16  1.460
C16-C17  1.510
C17:C18  1.396
C18:C19  1.389
C19:C20  1.392
C20:C21  1.390
C21:C22  1.392
C9:C5    1.373
C14-C10  1.534
C22:C17  1.394

angle       value (degrees)
C1-N2-C3    113.6
N2-C3-N4    114.2
C3-N4-C5    110.7
C3-N4-C10   111.1
C5-N4-C10   112.1
N4-C5-C6    128.0
N4-C5-C9    124.8
C6-C5-C9    107.3
C5-C6-C7    107.1
C6-C7-N8    108.0
C7-N8-C9    109.9
N8-C9-C5    107.8
N4-C10-C11  113.6
N4-C10-C14  113.3

CNCN(c1cc[nH]c1)[C@@H]1CCC[C@H]1NCc1ccccc1:

bond     length (Å)
C1-N2    1.451
N2-C3    1.432
C3-N4    1.482
N4-C5    1.424
C5:C6    1.429
C6:C7    1.373
C7:N8    1.368
N8:C9    1.370
N4-C10   1.465
C10-C11  1.531
C11-C12  1.522
C12-C13  1.525
C13-C14  1.548
C14-N15  1.466
N15-C16  1.463
C16-C17  1.507
C17:C18  1.395
C18:C19  1.389
C19:C20  1.392
C20:C21  1.390
C21:C22  1.392
C9:C5    1.373
C14-C10  1.556
C22:C17  1.393

angle       value (degrees)
C1-N2-C3    114.4
N2-C3-N4    116.4
C3-N4-C5    109.5
C3-N4-C10   112.9
C5-N4-C10   112.2
N4-C5-C6    128.2
N4-C5-C9    124.5
C6-C5-C9    107.2
C5-C6-C7    107.2
C6-C7-N8    107.9
C7-N8-C9    109.8
N8-C9-C5    107.8
N4-C10-C11  112.9
N4-C10-C14  114.0

CNCN(c1ccccc1)c1c(C#N)cc(NN)c(NO)c1C=O:

bond     length (Å)
C1-N2    1.458
N2-C3    1.456
C3-N4    1.448
N4-C5    1.402
C5:C6    1.399
C6:C7    1.390
C7:C8    1.389
C8:C9    1.391
C9:C10   1.387
N4-C11   1.409
C11:C12  1.389
C12-C13  1.431
C13#N14  1.159
C12:C15  1.403
C15:C16  1.384
C16-N17  1.390
N17-N18  1.406
C16:C19  1.423
C19-N20  1.391
N20-O21  1.434
C19:C22  1.407
C22-C23  1.478
C23=O24  1.220
C10:C5   1.401
C22:C11  1.414

angle       value (degrees)
C1-N2-C3    113.2
N2-C3-N4    113.3
C3-N4-C5    120.4
C3-N4-C11   119.3
C5-N4-C11   119.8
N4-C5-C6    121.2
N4-C5-C10   120.0
C6-C5-C10   118.8
C5-C6-C7    120.1
C6-C7-C8    121.0
C7-C8-C9    118.9
C8-C9-C10   120.7
C9-C10-C5   120.4
N4-C11-C12  120.4

CNCN(c1cncc(F)n1)C(C)C:

bond     length (Å)
C1-N2    1.457
N2-C3    1.456
C3-N4    1.446
N4-C5    1.369
C5:C6    1.416
C6:N7    1.323
N7:C8    1.336
C8:C9    1.381
C9-F10   1.334
C9:N11   1.308
N4-C12   1.471
C12-C13  1.520
C12-C14  1.526
N11:C5   1.343

angle       value (degrees)
C1-N2-C3    110.6
N2-C3-N4    112.3
C3-N4-C5    117.4
C3-N4-C12   120.1
C5-N4-C12   118.9
N4-C5-C6    123.3
N4-C5-N11   117.4
C6-C5-N11   119.3
C5-C6-N7    122.0
C6-N7-C8    118.3
N7-C8-C9    118.6
C8-C9-F10   119.2
C8-C9-N11   125.1
F10-C9-N11  115.8

CNCN(c1nc(O)n[nH]1)c1ncc(S(C)(=O)=O)o1:

bond     length (Å)
C1-N2    1.456
N2-C3    1.422
C3-N4    1.497
N4-C5    1.385
C5:N6    1.321
N6:C7    1.354
C7-O8    1.336
C7:N9    1.314
N9:N10   1.370
N4-C11   1.352
C11:N12  1.306
N12:C13  1.385
C13:C14  1.349
C14-S15  1.738
S15-C16  1.762
S15=O17  1.428
S15=O18  1.429
C14:O19  1.383
N10:C5   1.336
O19:C11  1.348

angle      value (degrees)
C1-N2-C3   114.7
N2-C3-N4   115.5
C3-N4-C5   119.4
C3-N4-C11  119.7
C5-N4-C11  120.5
N4-C5-N6   123.6
N4-C5-N10  125.0
N6-C5-N10  111.4
C5-N6-C7   101.3
N6-C7-O8   120.1
N6-C7-N9   116.7
O8-C7-N9   123.2
C7-N9-N10  101.3
N9-N10-C5  109.3

CNCN[C@@H](OC(=O)O)c1c[nH]cn1:

bond     length (Å)
C1-N2    1.454
N2-C3    1.449
C3-N4    1.452
N4-C5    1.415
C5-O6    1.465
O6-C7    1.365
C7=O8    1.195
C7-O9    1.327
C5-C10   1.492
C10:C11  1.365
C11:N12  1.375
N12:C13  1.353
C13:N14  1.311
N14:C10  1.376

angle        value (degrees)
C1-N2-C3     111.6
N2-C3-N4     112.7
C3-N4-C5     115.4
N4-C5-O6     110.3
N4-C5-C10    110.9
O6-C5-C10    109.6
C5-O6-C7     119.2
O6-C7-O8     120.5
O6-C7-O9     115.6
O8-C7-O9     123.9
C5-C10-C11   130.0
C5-C10-N14   120.0
C11-C10-N14  110.0
C10-C11-N12  105.1